# Computed vibrations (isolated molecules, harmonic)

## BCC(=O)OC, C3H7BO2

Harmonic vibrations (cm^-1): 54, 119, 129, 155, 257, 293, 395, 606, 617, 720, 833, 914, 981, 1031, 1078, 1154, 1186, 1217, 1239, 1286, 1314, 1416, 1480, 1496, 1509, 1797, 2606, 2691, 3026, 3067, 3106, 3149, 3180
Zero-point energy: 263.8 kJ/mol
Entropy at 298.15 K (vibrations below 60 cm^-1 counted as 60): 356.2 J/(mol K)
Rotational constants (GHz): 6.900, 2.509, 2.092

## COC(=O)[C@@H]1CCS[C@@H](CN)C1, C8H15NO2S

Harmonic vibrations (cm^-1): 24, 65, 72, 103, 158, 161, 194, 206, 226, 259, 277, 302, 327, 382, 410, 450, 476, 559, 683, 699, 744, 772, 822, 839, 870, 912, 930, 967, 987, 1025, 1047, 1062, 1081, 1097, 1135, 1147, 1186, 1191, 1216, 1224, 1234, 1254, 1287, 1318, 1331, 1344, 1345, 1362, 1384, 1419, 1422, 1476, 1479, 1480, 1492, 1496, 1509, 1517, 1660, 1790, 3014, 3033, 3041, 3045, 3045, 3053, 3064, 3082, 3098, 3108, 3110, 3145, 3177, 3502, 3590
Zero-point energy: 610.1 kJ/mol
Entropy at 298.15 K (vibrations below 60 cm^-1 counted as 60): 475.6 J/(mol K)
Rotational constants (GHz): 1.215, 0.534, 0.408

## Fc1nc2ccc(-c3ccccc3)cc2[nH]1, C13H9FN2

Harmonic vibrations (cm^-1): 52, 67, 91, 150, 229, 261, 268, 306, 364, 387, 413, 431, 451, 516, 530, 555, 624, 636, 652, 698, 705, 711, 747, 766, 779, 844, 858, 865, 876, 932, 937, 972, 989, 1005, 1016, 1031, 1047, 1060, 1101, 1146, 1173, 1190, 1201, 1246, 1282, 1295, 1312, 1341, 1346, 1368, 1468, 1486, 1495, 1525, 1551, 1614, 1627, 1639, 1652, 1691, 3176, 3180, 3188, 3190, 3192, 3197, 3208, 3213, 3683
Zero-point energy: 501.2 kJ/mol
Entropy at 298.15 K (vibrations below 60 cm^-1 counted as 60): 448.4 J/(mol K)
Rotational constants (GHz): 1.952, 0.240, 0.219